**Conformers (calculated, gas phase, atoms numbered as in the SMILES, hydrogens last, ±0.1 kcal/mol)**

**C=CCCCCCC(=O)O**

conformer	shape	energy above the lowest (kcal/mol)
1	C1-C2-C3-C4 -118°; C2-C3-C4-C5 -178°; C3-C4-C5-C6 180°; C4-C5-C6-C7 180°; C5-C6-C7-C8 -71°	0.00
2	C1-C2-C3-C4 -122°; C2-C3-C4-C5 60°; C3-C4-C5-C6 61°; C4-C5-C6-C7 175°; C5-C6-C7-C8 -72°	0.17
3	C1-C2-C3-C4 120°; C2-C3-C4-C5 -65°; C3-C4-C5-C6 -179°; C4-C5-C6-C7 -180°; C5-C6-C7-C8 -179°	0.17
4	C1-C2-C3-C4 0°; C2-C3-C4-C5 -179°; C3-C4-C5-C6 179°; C4-C5-C6-C7 -180°; C5-C6-C7-C8 -70°	0.21
5	C1-C2-C3-C4 -118°; C2-C3-C4-C5 -179°; C3-C4-C5-C6 -180°; C4-C5-C6-C7 179°; C5-C6-C7-C8 -180°	0.22

**CC(C)c1cscc1C(C)(C)C**

conformer	shape	energy above the lowest (kcal/mol)
1	C1-C2-C4-C5 -62°; C7-C8-C9-C10 -119°	0.00
2	C1-C2-C4-C5 21°; C7-C8-C9-C10 -36°	2.92
3	C1-C2-C4-C5 97°; C7-C8-C9-C10 -15°	6.07

**O=C(O[C@H]1CC[C@H](OC(F)(F)F)CN1)c1nncs1**

conformer	shape	energy above the lowest (kcal/mol)
1	O1-C2-O3-C4 1°; C2-O3-C4-C5 83°; C6-C7-O8-C9 135°; C7-O8-C9-F10 177°; O1-C2-C15-N16 -177°; O3 on C4 equatorial; O8 on C7 equatorial	0.00
2	O1-C2-O3-C4 -1°; C2-O3-C4-C5 83°; C6-C7-O8-C9 136°; C7-O8-C9-F10 177°; O1-C2-C15-N16 -1°; O3 on C4 equatorial; O8 on C7 equatorial	1.11
3	O1-C2-O3-C4 -1°; C2-O3-C4-C5 82°; C6-C7-O8-C9 106°; C7-O8-C9-F10 62°; O1-C2-C15-N16 -3°; O3 on C4 equatorial; O8 on C7 equatorial	1.15
4	O1-C2-O3-C4 -2°; C2-O3-C4-C5 77°; C6-C7-O8-C9 142°; C7-O8-C9-F10 55°; O1-C2-C15-N16 1°	1.86

**O=C(O[C@H]1CC[C@@H](OC(F)(F)F)CN1)c1nncs1**

conformer	shape	energy above the lowest (kcal/mol)
1	O1-C2-O3-C4 1°; C2-O3-C4-C5 171°; C6-C7-O8-C9 -150°; C7-O8-C9-F10 64°; O1-C2-C15-N16 179°	0.00
2	O1-C2-O3-C4 -7°; C2-O3-C4-C5 -173°; C6-C7-O8-C9 -96°; C7-O8-C9-F10 -65°; O1-C2-C15-N16 179°; hydrogen bond N14-H···O1 2.22 Å	1.44
3	O1-C2-O3-C4 1°; C2-O3-C4-C5 170°; C6-C7-O8-C9 -67°; C7-O8-C9-F10 78°; O1-C2-C15-N16 -3°; O3 on C4 equatorial; O8 on C7 axial	1.48
4	O1-C2-O3-C4 -2°; C2-O3-C4-C5 81°; C6-C7-O8-C9 -138°; C7-O8-C9-F10 -177°; O1-C2-C15-N16 179°; O3 on C4 equatorial; O8 on C7 axial	1.69
5	O1-C2-O3-C4 -1°; C2-O3-C4-C5 77°; C6-C7-O8-C9 -153°; C7-O8-C9-F10 64°; O1-C2-C15-N16 1°	2.47

**CC(C)[C@H]1CCCc2nnncc21**

conformer	shape	energy above the lowest (kcal/mol)
1	C1-C2-C4-C5 59°	0.00
2	C1-C2-C4-C5 -75°	1.66
3	C1-C2-C4-C5 -180°	2.25
4	C1-C2-C4-C5 -50°	3.38

**CN[C@H]1C[C@](COC(=O)CN(C)C)(C(=O)Oc2nnc(Cl)[nH]2)CN1**

conformer	shape	energy above the lowest (kcal/mol)
1	C1-N2-C3-C4 80°; C4-C5-C6-O7 -54°; C5-C6-O7-C8 -91°; C6-O7-C8-O9 -4°; O7-C8-C10-N11 -163°; hydrogen bond N22-H···O9 1.95 Å	0.00
2	C1-N2-C3-C4 179°; C4-C5-C6-O7 -73°; C5-C6-O7-C8 -154°; C6-O7-C8-O9 -15°; O7-C8-C10-N11 -81°; hydrogen bond N22-H···O15 2.06 Å	0.99
3	C1-N2-C3-C4 167°; C4-C5-C6-O7 -59°; C5-C6-O7-C8 180°; C6-O7-C8-O9 -2°; O7-C8-C10-N11 179°; hydrogen bond N22-H···O15 2.06 Å	1.41
4	C1-N2-C3-C4 177°; C4-C5-C6-O7 -178°; C5-C6-O7-C8 178°; C6-O7-C8-O9 -1°; O7-C8-C10-N11 174°; hydrogen bond N22-H···O15 2.06 Å	1.46
5	C1-N2-C3-C4 67°; C4-C5-C6-O7 -176°; C5-C6-O7-C8 175°; C6-O7-C8-O9 4°; O7-C8-C10-N11 176°; hydrogen bond N22-H···O15 2.07 Å	2.37